## Bond dissociation enthalpies, calculated (gas phase, 298.15 K, ±0.5 kcal/mol)

### COc1ccc(CC(O)C(O)OC(F)(F)F)cc1

bond: radicals formed | bond dissociation enthalpy (kcal/mol)
C-F: COc1ccc(CC(O)C(O)O[C](F)F)cc1 + [F] | 128.1
C-H: COc1[c]cc(CC(O)C(O)OC(F)(F)F)cc1 + [H] | 113.5
C-H: COc1c[c]c(CC(O)C(O)OC(F)(F)F)cc1 + [H] | 112.4
O-H: COc1ccc(CC([O])C(O)OC(F)(F)F)cc1 + [H] | 107.5
O-H: COc1ccc(CC(O)C([O])OC(F)(F)F)cc1 + [H] | 106.3
C-C: COc1cc[c]cc1 + [CH2]C(O)C(O)OC(F)(F)F | 105.7
C-O: COc1ccc(CC(O)[CH]OC(F)(F)F)cc1 + [OH] | 103.7
C-O: C[O] + OC(Cc1cc[c]cc1)C(O)OC(F)(F)F | 102.2
C-O: COc1ccc(CC(O)C([O])O)cc1 + F[C](F)F | 102.1
C-O: COc1ccc(CC(O)[CH]O)cc1 + [O]C(F)(F)F | 101.5
C-H: COc1ccc(CC(O)[C](O)OC(F)(F)F)cc1 + [H] | 98.9
C-H: [CH2]Oc1ccc(CC(O)C(O)OC(F)(F)F)cc1 + [H] | 98.7
C-O: COc1ccc(C[CH]C(O)OC(F)(F)F)cc1 + [OH] | 98.6
C-H: COc1ccc(C[C](O)C(O)OC(F)(F)F)cc1 + [H] | 96.1
C-C: COc1ccc(C[CH]O)cc1 + O[CH]OC(F)(F)F | 90.1
C-H: COc1ccc([CH]C(O)C(O)OC(F)(F)F)cc1 + [H] | 90.0
C-C: [CH2]c1ccc(OC)cc1 + O[CH]C(O)OC(F)(F)F | 77.5
C-O: [CH3] + [O]c1ccc(CC(O)C(O)OC(F)(F)F)cc1 | 65.3

### COc1ccc(CC(O)C(O)[N+](=O)[O-])cc1

C-H: COc1[c]cc(CC(O)C(O)[N+](=O)[O-])cc1 + [H] | 112.8
C-H: COc1c[c]c(CC(O)C(O)[N+](=O)[O-])cc1 + [H] | 112.4
O-H: COc1ccc(CC(O)C([O])[N+](=O)[O-])cc1 + [H] | 108.7
O-H: COc1ccc(CC([O])C(O)[N+](=O)[O-])cc1 + [H] | 107.3
C-C: COc1cc[c]cc1 + [CH2]C(O)C(O)[N+](=O)[O-] | 105.6
C-O: C[O] + O=[N+]([O-])C(O)C(O)Cc1cc[c]cc1 | 102.2
C-H: [CH2]Oc1ccc(CC(O)C(O)[N+](=O)[O-])cc1 + [H] | 97.8
C-O: COc1ccc(CC(O)[CH][N+](=O)[O-])cc1 + [OH] | 97.5
C-O: COc1ccc(C[CH]C(O)[N+](=O)[O-])cc1 + [OH] | 97.1
C-H: COc1ccc(C[C](O)C(O)[N+](=O)[O-])cc1 + [H] | 94.1
C-H: COc1ccc([CH]C(O)C(O)[N+](=O)[O-])cc1 + [H] | 90.1
C-H: COc1ccc(CC(O)[C](O)[N+](=O)[O-])cc1 + [H] | 89.0
C-C: COc1ccc(C[CH]O)cc1 + O=[N+]([O-])[CH]O | 77.8
C-C: [CH2]c1ccc(OC)cc1 + O=[N+]([O-])C(O)[CH]O | 75.2
C-O: [CH3] + [O]c1ccc(CC(O)C(O)[N+](=O)[O-])cc1 | 65.6
C-N: COc1ccc(CC(O)[CH]O)cc1 + O=[N+][O-] | 60.7

### CP(C)C(O)C(O)CC(F)(F)F

C-F: CP(C)C(O)C(O)C[C](F)F + [F] | 127.6
O-H: CP(C)C(O)C([O])CC(F)(F)F + [H] | 108.0
C-H: CP(C)C(O)C(O)[CH]C(F)(F)F + [H] | 102.8
C-C: [CH2]C(O)C(O)P(C)C + F[C](F)F | 101.5
C-H: [CH2]P(C)C(O)C(O)CC(F)(F)F + [H] | 98.7
O-H: CP(C)C([O])C(O)CC(F)(F)F + [H] | 97.1
C-O: CP(C)C(O)[CH]CC(F)(F)F + [OH] | 96.3
C-H: CP(C)C(O)[C](O)CC(F)(F)F + [H] | 94.3
C-O: CP(C)[CH]C(O)CC(F)(F)F + [OH] | 92.2
C-H: CP(C)[C](O)C(O)CC(F)(F)F + [H] | 90.7
C-C: CP(C)C(O)[CH]O + [CH2]C(F)(F)F | 88.5
C-C: CP(C)[CH]O + O[CH]CC(F)(F)F | 81.1
C-P: [CH3] + C[P]C(O)C(O)CC(F)(F)F | 75.6
C-P: C[P]C + O[CH]C(O)CC(F)(F)F | 69.0

### CP(C)C(O)C(O)C[SiH3]

O-H: CP(C)C(O)C([O])C[SiH3] + [H] | 105.8
C-H: CP(C)C(O)C(O)[CH][SiH3] + [H] | 97.9
C-H: [CH2]P(C)C(O)C(O)C[SiH3] + [H] | 97.7
O-H: CP(C)C([O])C(O)C[SiH3] + [H] | 95.2
C-O: CP(C)C(O)[CH]C[SiH3] + [OH] | 94.6
C-H: CP(C)C(O)[C](O)C[SiH3] + [H] | 92.6
Si-H: CP(C)C(O)C(O)C[SiH2] + [H] | 92.5
C-H: CP(C)[C](O)C(O)C[SiH3] + [H] | 91.2
C-O: CP(C)[CH]C(O)C[SiH3] + [OH] | 90.0
C-Si: [CH2]C(O)C(O)P(C)C + [SiH3] | 86.6
C-C: CP(C)C(O)[CH]O + [CH2][SiH3] | 83.0
C-C: CP(C)[CH]O + O[CH]C[SiH3] | 79.9
C-P: [CH3] + C[P]C(O)C(O)C[SiH3] | 75.0
C-P: C[P]C + O[CH]C(O)C[SiH3] | 67.8

### CP(C)CC(O)C(O)S(C)(=O)=O

O-H: CP(C)CC(O)C([O])S(C)(=O)=O + [H] | 109.5
O-H: CP(C)CC([O])C(O)S(C)(=O)=O + [H] | 109.0
C-H: [CH2]S(=O)(=O)C(O)C(O)CP(C)C + [H] | 104.8
C-H: [CH2]P(C)CC(O)C(O)S(C)(=O)=O + [H] | 98.4
C-O: CP(C)CC(O)[CH]S(C)(=O)=O + [OH] | 97.9
C-H: CP(C)[CH]C(O)C(O)S(C)(=O)=O + [H] | 95.8
C-O: CP(C)C[CH]C(O)S(C)(=O)=O + [OH] | 94.3
C-H: CP(C)CC(O)[C](O)S(C)(=O)=O + [H] | 94.2
C-H: CP(C)C[C](O)C(O)S(C)(=O)=O + [H] | 93.0
C-C: CP(C)C[CH]O + CS(=O)(=O)[CH]O | 83.3
C-C: [CH2]P(C)C + CS(=O)(=O)C(O)[CH]O | 81.6
C-P: C[P]C + [CH2]C(O)C(O)S(C)(=O)=O | 74.4
C-P: [CH3] + C[P]CC(O)C(O)S(C)(=O)=O | 73.7
C-S: CP(C)CC(O)C(O)[S](=O)=O + [CH3] | 70.6
C-S: CP(C)CC(O)[CH]O + C[S](=O)=O | 68.9

### CP(C)CC(O)C(O)c1ccc(Cl)cc1

C-H: CP(C)CC(O)C(O)c1c[c]c(Cl)cc1 + [H] | 114.4
C-H: CP(C)CC(O)C(O)c1[c]cc(Cl)cc1 + [H] | 112.4
O-H: CP(C)CC(O)C([O])c1ccc(Cl)cc1 + [H] | 107.3
O-H: CP(C)CC([O])C(O)c1ccc(Cl)cc1 + [H] | 107.0
C-C: CP(C)CC(O)[CH]O + Clc1cc[c]cc1 | 100.8
C-H: CP(C)[CH]C(O)C(O)c1ccc(Cl)cc1 + [H] | 97.7
C-H: [CH2]P(C)CC(O)C(O)c1ccc(Cl)cc1 + [H] | 97.4
C-O: CP(C)C[CH]C(O)c1ccc(Cl)cc1 + [OH] | 97.3
C-Cl: CP(C)CC(O)C(O)c1cc[c]cc1 + [Cl] | 97.2
C-H: CP(C)C[C](O)C(O)c1ccc(Cl)cc1 + [H] | 93.1
C-O: CP(C)CC(O)[CH]c1ccc(Cl)cc1 + [OH] | 87.3
C-C: [CH2]P(C)C + O[CH]C(O)c1ccc(Cl)cc1 | 84.6
C-H: CP(C)CC(O)[C](O)c1ccc(Cl)cc1 + [H] | 83.4
C-P: [CH3] + C[P]CC(O)C(O)c1ccc(Cl)cc1 | 75.2
C-P: C[P]C + [CH2]C(O)C(O)c1ccc(Cl)cc1 | 75.1
C-C: CP(C)C[CH]O + O[CH]c1ccc(Cl)cc1 | 73.4

### CS(=O)(=O)C(O)C(O)CCl

O-H: CS(=O)(=O)C(O)C([O])CCl + [H] | 111.5
O-H: CS(=O)(=O)C([O])C(O)CCl + [H] | 110.6
C-H: [CH2]S(=O)(=O)C(O)C(O)CCl + [H] | 104.9
C-O: CS(=O)(=O)[CH]C(O)CCl + [OH] | 99.2
C-H: CS(=O)(=O)C(O)C(O)[CH]Cl + [H] | 99.1
C-O: CS(=O)(=O)C(O)[CH]CCl + [OH] | 98.1
C-H: CS(=O)(=O)[C](O)C(O)CCl + [H] | 97.3
C-H: CS(=O)(=O)C(O)[C](O)CCl + [H] | 93.8
C-Cl: [CH2]C(O)C(O)S(C)(=O)=O + [Cl] | 85.9
C-C: CS(=O)(=O)C(O)[CH]O + [CH2]Cl | 85.5
C-C: CS(=O)(=O)[CH]O + O[CH]CCl | 83.0
C-S: [CH3] + O=[S](=O)C(O)C(O)CCl | 72.0
C-S: C[S](=O)=O + O[CH]C(O)CCl | 68.9

### CS(=O)(=O)CC(O)C(O)C#N

C-C: CS(=O)(=O)CC(O)[CH]O + [C]#N | 112.4
O-H: CS(=O)(=O)CC([O])C(O)C#N + [H] | 110.0
O-H: CS(=O)(=O)CC(O)C([O])C#N + [H] | 109.4
C-H: [CH2]S(=O)(=O)CC(O)C(O)C#N + [H] | 104.5
C-H: CS(=O)(=O)[CH]C(O)C(O)C#N + [H] | 103.1
C-O: CS(=O)(=O)C[CH]C(O)C#N + [OH] | 94.9
C-H: CS(=O)(=O)C[C](O)C(O)C#N + [H] | 93.3
C-C: [CH2]S(C)(=O)=O + N#CC(O)[CH]O | 92.0
C-O: CS(=O)(=O)CC(O)[CH]C#N + [OH] | 87.4
C-H: CS(=O)(=O)CC(O)[C](O)C#N + [H] | 86.5
C-S: [CH3] + N#CC(O)C(O)C[S](=O)=O | 73.6
C-S: C[S](=O)=O + [CH2]C(O)C(O)C#N | 73.2
C-C: CS(=O)(=O)C[CH]O + N#C[CH]O | 73.1